## Bonds broken and formed, calculated (isolated molecules, 298.15 K, bond dissociation enthalpies in kcal/mol, ±0.6 kcal/mol)

C#CC(NC(=O)c1ccccc1)C1CC1 + N → C#CC(N)C1CC1 + NC(=O)c1ccccc1: ΔH 4.2 kcal/mol
  broken: C-N in C#CC(NC(=O)c1ccccc1)C1CC1 79.7, N-H in N 107.2
  formed: C-N in C#CC(N)C1CC1 72.3, N-H in NC(=O)c1ccccc1 110.4